Bond lengths and angles (computed, gas phase, atoms numbered as in the SMILES, hydrogens last)

Fc1ccc(C/C=C/c2ccco2)cc1:

| bond | length (Å) |
| --- | --- |
| F1-C2 | 1.345 |
| C2:C3 | 1.382 |
| C3:C4 | 1.391 |
| C4:C5 | 1.394 |
| C5-C6 | 1.502 |
| C6-C7 | 1.504 |
| C7=C8 | 1.338 |
| C8-C9 | 1.444 |
| C9:C10 | 1.363 |
| C10:C11 | 1.430 |
| C11:C12 | 1.355 |
| C12:O13 | 1.360 |
| C5:C14 | 1.394 |
| C14:C15 | 1.391 |
| C15:C2 | 1.382 |
| O13:C9 | 1.364 |

| angle | value (degrees) |
| --- | --- |
| F1-C2-C3 | 118.9 |
| F1-C2-C15 | 118.9 |
| C3-C2-C15 | 122.2 |
| C2-C3-C4 | 118.4 |
| C3-C4-C5 | 121.2 |
| C4-C5-C6 | 120.7 |
| C4-C5-C14 | 118.5 |
| C6-C5-C14 | 120.7 |
| C5-C6-C7 | 114.4 |
| C6-C7-C8 | 125.1 |
| C7-C8-C9 | 124.4 |
| C8-C9-C10 | 131.8 |
| C8-C9-O13 | 118.5 |
| C10-C9-O13 | 109.8 |

O=C(OCC(F)(F)F)[C@H](O)Br:

| bond | length (Å) |
| --- | --- |
| O1=C2 | 1.201 |
| C2-O3 | 1.338 |
| O3-C4 | 1.422 |
| C4-C5 | 1.512 |
| C5-F6 | 1.332 |
| C5-F7 | 1.334 |
| C5-F8 | 1.332 |
| C2-C9 | 1.512 |
| C9-O10 | 1.359 |
| C9-Br11 | 1.987 |

| angle | value (degrees) |
| --- | --- |
| O1-C2-O3 | 126.1 |
| O1-C2-C9 | 122.1 |
| O3-C2-C9 | 111.8 |
| C2-O3-C4 | 116.2 |
| O3-C4-C5 | 109.2 |
| C4-C5-F6 | 111.8 |
| C4-C5-F7 | 109.3 |
| C4-C5-F8 | 111.6 |
| F6-C5-F7 | 108.0 |
| F6-C5-F8 | 107.7 |
| F7-C5-F8 | 108.3 |
| C2-C9-O10 | 111.4 |
| C2-C9-Br11 | 104.1 |
| O10-C9-Br11 | 112.6 |